**Geometry, calculated (gas phase, Å, at the energy minimum)**

CO[C@]12CCC[C@@]1(C(=O)Oc1cc3ccccc3[nH]1)SCN2, C16H18N2O3S

40
C16H18N2O3S
H -1.5071 -6.7203 0.2350
C 0.5015 1.9768 0.9994
H 3.2881 1.9475 0.1115
C 2.6045 2.7868 -0.0253
H -1.3181 2.1226 -1.2589
H 0.9817 2.9049 2.9202
H 1.8323 4.4201 1.1703
S -0.9965 2.9967 0.9684
H -4.2819 -3.7183 -1.0689
C -2.4755 -1.5579 -0.2056
C -0.9236 3.0525 -0.8569
C -2.9814 -5.3131 -0.4579
H 0.3329 -2.1457 1.2212
H 2.0926 1.6363 2.3970
H -1.5020 3.8963 -1.2210
H 3.0436 1.1711 -2.1154
C 1.9808 0.9800 -2.2781
O 0.8841 -0.2672 1.7967
H 3.0056 3.4360 -0.8029
H 0.7856 4.1155 -0.9608
O -0.9091 0.1420 0.4855
N 0.4760 3.1791 -1.1897
C -2.4424 -2.9908 -0.1992
C 0.2015 0.4942 1.1605
C 1.2322 2.2249 -0.4035
C -3.3338 -3.9847 -0.6223
H 1.5765 1.7269 -2.9599
H 3.2947 3.7029 1.8413
H 1.8581 -0.0124 -2.6999
C -1.2950 -1.1608 0.3480
C -1.7533 -5.6742 0.1206
H -3.2472 -0.9069 -0.5745
C 2.3702 3.4806 1.3129
O 1.2680 0.9795 -1.0523
H 0.0975 -4.9877 0.9843
C -0.8505 -4.7125 0.5435
C -1.2104 -3.3783 0.3725
C 1.4923 2.4801 2.0581
N -0.5118 -2.2327 0.6858
H -3.6608 -6.0897 -0.7795

Rotational constants (GHz): 0.644, 0.141, 0.138

CO[C@]12CCC[C@]1([C@H](O)c1ccc(S(C)(=O)=O)c(C(=O)O)c1)CC2, C17H22O6S

46
C17H22O6S
H -0.2479 0.4656 2.7290
H -1.8580 3.6446 -3.9483
O -0.5194 2.1210 -3.4770
C -1.6786 0.6192 -1.7206
H 2.1497 2.5605 -2.9976
H 2.2826 -4.7276 2.3413
C -0.0218 -1.6962 4.2337
H -1.7756 0.1816 -2.7080
C 1.1934 0.8899 -1.9508
C -0.1652 1.1098 0.1560
H -0.1582 3.9875 -4.3249
H 1.1663 0.4602 -2.9476
H -1.0581 2.8070 -5.2908
H 0.5872 4.2348 -2.3717
C -0.0737 -1.6640 2.7418
H 1.5935 -5.7707 3.6171
H 0.0057 -1.3937 -1.1168
C -0.6038 2.4103 -2.0620
H 0.0938 -3.6091 -0.0231
C 1.6160 -4.7666 3.1983
C -0.0089 -1.4552 -0.0385
H -1.0654 1.5889 0.5418
H -2.1535 -0.0193 -0.9789
C 0.0549 -2.7066 0.5695
H -2.3908 2.4770 -0.7287
C 0.0331 -2.8157 1.9520
C -0.1613 -0.4252 2.1215
O 0.8945 1.8610 0.7415
O -1.0300 -1.0041 4.7830
C -0.9173 3.2026 -4.2883
O -0.9016 -4.4090 3.7752
C -0.1186 -0.3015 0.7299
H -2.8143 2.4537 -2.4497
S -0.0266 -4.4530 2.6418
C -2.0842 2.1316 -1.7125
H 1.7165 1.3895 0.5834
H 0.5155 3.6599 -0.7008
H -0.9048 -1.0534 5.7398
O 0.8533 -2.2140 4.8778
O -0.2955 -5.3510 1.5566
H 2.5229 2.5374 -1.2833
C 1.7312 2.3720 -2.0115
C -0.2150 1.0957 -1.3833
H 1.8741 -4.0309 3.9535
H 1.8273 0.2556 -1.3287
C 0.5360 3.3499 -1.7413

Rotational constants (GHz): 0.539, 0.105, 0.098

CO[C@]12CCC[C@@]1([C@H](O)c1ccc(S(C)(=O)=O)c(C(=O)O)c1)CC2, C17H22O6S

46
C17H22O6S
H 3.7165 2.5459 -0.0960
H 2.7013 1.1811 -2.6320
O -5.3772 0.9254 -1.3782
C 3.6573 1.6759 -0.7548
H 1.4960 -0.7527 -2.0230
C 1.7140 -0.8391 -0.9599
C 1.2817 1.7026 -1.0841
S -5.0455 -0.3438 -0.7974
H 5.4034 1.2687 1.2256
H 0.7732 1.3744 1.5982
C 3.2201 -0.8809 -0.6101
C -1.3034 -1.0673 0.6324
O -5.0504 -1.5260 -1.6066
H 1.0730 2.5813 -0.4656
H -0.6895 -1.9107 0.9102
H 0.4295 1.5467 -1.7450
C -2.8915 1.1077 -0.0343
H -7.1154 -0.6635 0.1622
C 4.8584 0.4186 1.6390
O -2.3164 -3.5387 -0.2999
O 3.4646 0.5553 1.4296
O -4.1589 -3.0093 0.8566
H 3.4598 -1.6608 0.1113
H 1.1400 -1.6650 -0.5487
H 2.6763 2.9035 -2.2851
C 1.5540 0.4965 -0.1882
C 2.5993 1.9170 -1.8320
C -3.4180 -0.1763 -0.1016
H -1.1865 2.3082 0.4433
C -0.7683 0.2183 0.6994
C 0.6795 0.4205 1.0650
H 5.2352 -0.5010 1.1852
C -1.5797 1.3024 0.3802
H 5.0169 0.3802 2.7123
O 1.0714 -0.6478 1.9061
H 1.9977 -0.4756 2.1184
H -5.8273 -1.5003 1.0916
C 3.1057 0.5068 0.0587
H -3.5123 1.9403 -0.3314
H 4.6496 1.4823 -1.1620
H -2.7156 -4.4120 -0.1931
H 3.9108 -0.9408 -1.4506
C -6.1147 -0.5861 0.5829
C -3.1493 -2.6708 0.2957
H -6.0414 0.2841 1.2293
C -2.6239 -1.2748 0.2460

Rotational constants (GHz): 0.517, 0.112, 0.103